Vibrations (calculated, isolated molecules, harmonic)

**C[C@H]1C[C@@H]1/C=C/S, C6H10S**

Harmonic vibrations (cm^-1): 64, 134, 136, 217, 251, 275, 300, 334, 424, 546, 770, 787, 806, 837, 904, 913, 954, 968, 983, 1064, 1098, 1101, 1128, 1148, 1204, 1240, 1281, 1324, 1348, 1415, 1445, 1498, 1502, 1514, 1671, 2704, 3031, 3104, 3106, 3130, 3138, 3145, 3159, 3182, 3233
Zero-point energy: 374 kJ/mol
Entropy at 298.15 K (vibrations below 60 cm^-1 counted as 60): 376.9 J/(mol K)
Rotational constants (GHz): 8.149, 0.795, 0.767

**C[C@H]1C[C@@H]1/C=C\S, C6H10S**

Harmonic vibrations (cm^-1): 21, 108, 189, 220, 233, 283, 363, 403, 489, 604, 686, 726, 808, 826, 889, 904, 945, 956, 1024, 1054, 1088, 1102, 1126, 1148, 1203, 1232, 1241, 1324, 1383, 1415, 1443, 1496, 1500, 1514, 1646, 2714, 3028, 3097, 3107, 3119, 3137, 3158, 3161, 3194, 3228
Zero-point energy: 374 kJ/mol
Entropy at 298.15 K (vibrations below 60 cm^-1 counted as 60): 373.5 J/(mol K)
Rotational constants (GHz): 3.604, 1.384, 1.056

**O/N=C/[C@H]1C[C@@H](NCc2ccccc2)[C@H]1Cl, C12H15ClN2O**

Harmonic vibrations (cm^-1): 20, 30, 36, 56, 73, 121, 158, 173, 211, 240, 277, 299, 328, 399, 401, 411, 437, 470, 501, 542, 572, 606, 628, 662, 711, 718, 753, 779, 803, 863, 869, 922, 929, 956, 964, 973, 991, 1005, 1008, 1019, 1037, 1046, 1055, 1078, 1101, 1126, 1171, 1172, 1195, 1207, 1215, 1238, 1244, 1248, 1261, 1279, 1281, 1306, 1328, 1333, 1351, 1369, 1401, 1455, 1487, 1493, 1506, 1516, 1534, 1634, 1654, 1696, 2978, 3059, 3067, 3068, 3086, 3132, 3136, 3143, 3168, 3180, 3189, 3197, 3207, 3525, 3846
Zero-point energy: 669 kJ/mol
Entropy at 298.15 K (vibrations below 60 cm^-1 counted as 60): 521.7 J/(mol K)
Rotational constants (GHz): 1.029, 0.198, 0.187

**COC(=O)CC(N)=O, C4H7NO3**

Harmonic vibrations (cm^-1): 31, 49, 150, 174, 213, 319, 382, 388, 407, 508, 583, 623, 716, 759, 890, 927, 971, 1045, 1134, 1186, 1204, 1221, 1253, 1379, 1386, 1452, 1482, 1498, 1508, 1621, 1767, 1781, 3059, 3071, 3156, 3159, 3188, 3563, 3717
Zero-point energy: 311 kJ/mol
Entropy at 298.15 K (vibrations below 60 cm^-1 counted as 60): 383.8 J/(mol K)
Rotational constants (GHz): 5.322, 1.127, 0.965

**O=C(OCc1ccco1)OCC1CCC1, C11H14O4**

Harmonic vibrations (cm^-1): 16, 36, 44, 71, 80, 86, 155, 163, 200, 223, 279, 316, 362, 376, 510, 584, 612, 623, 652, 732, 754, 765, 770, 778, 811, 842, 889, 899, 901, 908, 933, 941, 951, 958, 978, 997, 1009, 1037, 1103, 1112, 1125, 1152, 1164, 1188, 1209, 1254, 1257, 1258, 1260, 1264, 1273, 1279, 1314, 1319, 1330, 1394, 1402, 1427, 1440, 1482, 1485, 1492, 1511, 1521, 1540, 1643, 1795, 3051, 3063, 3067, 3070, 3074, 3104, 3107, 3120, 3129, 3140, 3168, 3262, 3274, 3292
Zero-point energy: 629 kJ/mol
Entropy at 298.15 K (vibrations below 60 cm^-1 counted as 60): 502.4 J/(mol K)
Rotational constants (GHz): 1.371, 0.249, 0.240

**NC(=O)C(F)(F)c1nnns1, C3H2F2N4OS**

Harmonic vibrations (cm^-1): 17, 35, 96, 161, 253, 261, 324, 333, 363, 398, 502, 546, 573, 615, 636, 662, 682, 748, 781, 918, 989, 1059, 1105, 1154, 1181, 1257, 1304, 1415, 1482, 1626, 1801, 3609, 3748
Zero-point energy: 183 kJ/mol
Entropy at 298.15 K (vibrations below 60 cm^-1 counted as 60): 414.0 J/(mol K)
Rotational constants (GHz): 1.767, 0.734, 0.705